**Vibrations (computed, gas phase, harmonic)**

C#Cc1cccc(C)c1, C9H8

Vibrational wavenumbers, cm⁻¹: 18, 133, 137, 209, 330, 362, 447, 468, 528, 534, 578, 623, 659, 704, 723, 799, 903, 918, 928, 996, 1016, 1020, 1066, 1115, 1174, 1187, 1276, 1302, 1342, 1418, 1449, 1497, 1502, 1523, 1629, 1652, 2165, 3041, 3108, 3130, 3176, 3185, 3195, 3210, 3462
Zero-point energy: 358 kJ/mol
Entropy at 298.15 K (vibrations below 60 cm^-1 counted as 60): 374.6 J/(mol K)
Rotational constants (GHz): 3.318, 1.198, 0.885

FC(F)(F)C[SiH2]C(F)(F)F, C3H4F6Si

Vibrational wavenumbers, cm⁻¹: 17, 38, 74, 86, 142, 213, 246, 351, 355, 431, 492, 522, 523, 541, 550, 645, 671, 741, 760, 830, 861, 867, 956, 1074, 1127, 1140, 1158, 1246, 1262, 1290, 1331, 1457, 2299, 2314, 3071, 3129
Zero-point energy: 196 kJ/mol
Entropy at 298.15 K (vibrations below 60 cm^-1 counted as 60): 434.6 J/(mol K)
Rotational constants (GHz): 2.475, 0.487, 0.478

CS(=O)(=O)[C@H]1C[C@H](Br)OC1=O, C5H7BrO4S

Vibrational wavenumbers, cm⁻¹: 48, 62, 87, 142, 169, 190, 248, 284, 312, 344, 357, 470, 502, 544, 558, 613, 696, 760, 780, 810, 891, 967, 979, 990, 1000, 1042, 1102, 1147, 1188, 1193, 1227, 1256, 1296, 1345, 1356, 1371, 1385, 1456, 1468, 1488, 1863, 3064, 3067, 3094, 3170, 3177, 3181, 3187
Zero-point energy: 335 kJ/mol
Entropy at 298.15 K (vibrations below 60 cm^-1 counted as 60): 443.4 J/(mol K)
Rotational constants (GHz): 1.548, 0.382, 0.350